**Reaction energies (calculated, isolated molecules, 298.15 K, machine-learned potential, ±2 kJ/mol)**

| reaction | heat of reaction (kJ/mol) | ΔG (kJ/mol) | log10 K |
| --- | --- | --- | --- |
| C=COc1ccccc1 + O (water) → OCCOc1ccccc1 | -35 | 12 | -2.2 |
| O=C(Cl)CC(F)(F)F + O (water) → O=C(O)CC(F)(F)F + Cl (hydrogen chloride) | -44 | -41 | 7.2 |
| C=CCOC=CC1CO1 + O (water) → C=CCOC=CC(O)CO | -96 | -53 | 9.3 |
| O=CC1CCC(Cl)C1 + O (water) → O=CC1CCC(O)C1 + Cl (hydrogen chloride) | 20 | 26 | -4.5 |
| CC(C)C(C)CCN + C (methane) → CCC(C)C(C)C + CN (methylamine) | 19 | 10 | -1.8 |
| O=C(O)CCO + C (methane) → CCC(=O)O (propionic acid) + CO (methanol) | 30 | 19 | -3.4 |